Isomers, calculated (isolated molecules, 298.15 K, ±0.3 kcal/mol):

C17H24S:

isomer,enthalpy above the lowest of these (kcal/mol)
c1ccc(CC[C@@H]2C[C@@H]3CCCC[C@@H]3CS2)cc1,7.0
c1ccc(CC[C@@H]2C[C@H]3CCCC[C@H]3CS2)cc1,2.8
c1ccc(CC[C@@H]2C[C@H]3CCCC[C@@H]3CS2)cc1,2.2
c1ccc(CC[C@@H]2C[C@@H]3CCCC[C@H]3CS2)cc1,0.0

C7H16N4OS:

isomer,enthalpy above the lowest of these (kcal/mol)
NN[C@@H]1CCCCN(C(N)=O)[C@@H]1S,1.7
NN[C@@H]1CCCCN(C(N)=O)[C@H]1S,0.0

C15H20F2N2OS:

isomer,enthalpy above the lowest of these (kcal/mol)
N#C[C@@H]1[C@@H](C(F)F)C[C@@H]2CC[C@H](/C=N/O)C[C@]23SCC[C@@H]13,15.2
N#C[C@@H]1[C@H](C(F)F)C[C@H]2CC[C@@H](/C=N/O)C[C@]23SCC[C@@H]13,1.1
N#C[C@@H]1[C@@H](C(F)F)C[C@@H]2CC[C@@H](/C=N\O)C[C@]23SCC[C@H]13,0.3
N#C[C@@H]1[C@H](C(F)F)C[C@H]2CC[C@@H](/C=N\O)C[C@@]23SCC[C@@H]13,0.0